Conformers of CC(=O)N1CCO[C@H](C(N)=O)C1 (calculated, isolated molecules, atoms numbered as in the SMILES, hydrogens last, machine-learned potential, ±0.4 kJ/mol):

conformer: shape | energy above the lowest (kJ/mol)
1: C1-C2-N4-C5 175°; O7-C8-C9-N10 5°; C8-C9-N10-H21 -2° | 0.0
2: C1-C2-N4-C5 178°; O7-C8-C9-N10 26°; C8-C9-N10-H21 178° | 1.8
3: C1-C2-N4-C5 -12°; O7-C8-C9-N10 3°; C8-C9-N10-H21 180° | 7.1
4: C1-C2-N4-C5 177°; O7-C8-C9-N10 -1°; C8-C9-N10-H21 178° | 19.3